**Computed electron affinities of radicals (isolated molecules, 298.15 K, from a machine-learned potential, ±2 kJ/mol)**

radical	anion	electron affinity (kJ/mol)
[NH]Cc1ccc2ccc(C(F)(F)F)nc2c1	[NH-]Cc1ccc2ccc(C(F)(F)F)nc2c1	150
[CH2]C(=O)NCC(=O)C=CCCl	[CH2-]C(=O)NCC(=O)C=CCCl	191
COC(C)(O)[CH]C#N	COC(C)(O)[CH-]C#N	191
CC(=O)N[CH]C(=O)C=CCCl	CC(=O)N[CH-]C(=O)C=CCCl	218
N#C[CH]C(C=O)Cc1ccc(C(F)(F)F)cc1	N#C[CH-]C(C=O)Cc1ccc(C(F)(F)F)cc1	226
C=Cc1cc(CC)cc([S])n1	C=Cc1cc(CC)cc([S-])n1	254
N#CC[C](C=O)Cc1ccc(C(F)(F)F)cc1	N#CC[C-](C=O)Cc1ccc(C(F)(F)F)cc1	256
COC(C)([O])CC#N	COC(C)([O-])CC#N	297
CC(=O)[N]CC(=O)C=CCCl	CC(=O)[N-]CC(=O)C=CCCl	317
O=C([N]CF)c1cccc(Cc2ccccc2)c1	O=C([N-]CF)c1cccc(Cc2ccccc2)c1	322